# Conformers, computed (isolated molecules, atoms numbered as in the SMILES, hydrogens last, from a machine-learned potential, ±0.004 eV)

## C=CO[C@H](/C=C/c1ccncc1)N(C)C

conformer	shape	ΔE (eV)
1	C1-C2-O3-C4 13°; C2-O3-C4-C5 -87°; O3-C4-C5-C6 1°; C5-C6-C7-C8 -167°; O3-C4-N13-C14 -66°	0.000
2	C1-C2-O3-C4 13°; C2-O3-C4-C5 -86°; O3-C4-C5-C6 0°; C5-C6-C7-C8 4°; O3-C4-N13-C14 -67°	0.000
3	C1-C2-O3-C4 4°; C2-O3-C4-C5 -79°; O3-C4-C5-C6 -153°; C5-C6-C7-C8 173°; O3-C4-N13-C14 -71°	0.032
4	C1-C2-O3-C4 169°; C2-O3-C4-C5 -85°; O3-C4-C5-C6 1°; C5-C6-C7-C8 -10°; O3-C4-N13-C14 -66°	0.035
5	C1-C2-O3-C4 171°; C2-O3-C4-C5 -84°; O3-C4-C5-C6 1°; C5-C6-C7-C8 -163°; O3-C4-N13-C14 62°	0.035

## C=CO[C@H](/C=C\c1ccncc1)N(C)C

conformer	shape	ΔE (eV)
1	C1-C2-O3-C4 4°; C2-O3-C4-C5 -78°; O3-C4-C5-C6 144°; C5-C6-C7-C8 -146°; O3-C4-N13-C14 64°	0.000
2	C1-C2-O3-C4 167°; C2-O3-C4-C5 -73°; O3-C4-C5-C6 143°; C5-C6-C7-C8 -147°; O3-C4-N13-C14 66°	0.060
3	C1-C2-O3-C4 -180°; C2-O3-C4-C5 -172°; O3-C4-C5-C6 132°; C5-C6-C7-C8 -51°; O3-C4-N13-C14 -167°	0.137
4	C1-C2-O3-C4 -6°; C2-O3-C4-C5 -160°; O3-C4-C5-C6 129°; C5-C6-C7-C8 132°; O3-C4-N13-C14 66°	0.139

## C=CO[C@H](/C=C/c1ccncc1)S(C)(=O)=O

conformer	shape	ΔE (eV)
1	C1-C2-O3-C4 174°; C2-O3-C4-C5 -155°; O3-C4-C5-C6 1°; C5-C6-C7-C8 9°; O3-C4-S13-C14 55°	0.000
2	C1-C2-O3-C4 11°; C2-O3-C4-C5 -89°; O3-C4-C5-C6 -1°; C5-C6-C7-C8 13°; O3-C4-S13-C14 56°	0.015
3	C1-C2-O3-C4 -16°; C2-O3-C4-C5 -143°; O3-C4-C5-C6 0°; C5-C6-C7-C8 6°; O3-C4-S13-C14 55°	0.028
4	C1-C2-O3-C4 1°; C2-O3-C4-C5 -77°; O3-C4-C5-C6 154°; C5-C6-C7-C8 -166°; O3-C4-S13-C14 -51°	0.064
5	C1-C2-O3-C4 166°; C2-O3-C4-C5 -95°; O3-C4-C5-C6 -1°; C5-C6-C7-C8 -180°; O3-C4-S13-C14 55°	0.066

## C=CO[C@H](/C=C\c1ccncc1)S(C)(=O)=O

conformer	shape	ΔE (eV)
1	C1-C2-O3-C4 3°; C2-O3-C4-C5 -84°; O3-C4-C5-C6 134°; C5-C6-C7-C8 -135°; O3-C4-S13-C14 57°	0.000
2	C1-C2-O3-C4 178°; C2-O3-C4-C5 -155°; O3-C4-C5-C6 134°; C5-C6-C7-C8 -135°; O3-C4-S13-C14 58°	0.021
3	C1-C2-O3-C4 175°; C2-O3-C4-C5 -73°; O3-C4-C5-C6 129°; C5-C6-C7-C8 -135°; O3-C4-S13-C14 -51°	0.045
4	C1-C2-O3-C4 2°; C2-O3-C4-C5 -77°; O3-C4-C5-C6 -12°; C5-C6-C7-C8 -52°; O3-C4-S13-C14 -57°	0.075
5	C1-C2-O3-C4 165°; C2-O3-C4-C5 -152°; O3-C4-C5-C6 26°; C5-C6-C7-C8 46°; O3-C4-S13-C14 56°	0.112

## C=CO[C@H](/C=C/c1ccncc1)c1ccncc1

conformer	shape	ΔE (eV)
1	C1-C2-O3-C4 -4°; C2-O3-C4-C5 -161°; O3-C4-C5-C6 -129°; C5-C6-C7-C8 13°; O3-C4-C13-C14 29°	0.000
2	C1-C2-O3-C4 -4°; C2-O3-C4-C5 -165°; O3-C4-C5-C6 0°; C5-C6-C7-C8 -13°; O3-C4-C13-C14 -153°	0.007
3	C1-C2-O3-C4 1°; C2-O3-C4-C5 -77°; O3-C4-C5-C6 132°; C5-C6-C7-C8 -12°; O3-C4-C13-C14 7°	0.024
4	C1-C2-O3-C4 1°; C2-O3-C4-C5 -76°; O3-C4-C5-C6 132°; C5-C6-C7-C8 12°; O3-C4-C13-C14 -173°	0.028
5	C1-C2-O3-C4 8°; C2-O3-C4-C5 -82°; O3-C4-C5-C6 -5°; C5-C6-C7-C8 13°; O3-C4-C13-C14 -146°	0.037

## C=CO[C@H](C=O)/C=C/CC

conformer	shape	ΔE (eV)
1	C1-C2-O3-C4 0°; C2-O3-C4-C5 -70°; O3-C4-C5-O6 156°; O3-C4-C7-C8 5°; C7-C8-C9-C10 -1°	0.000
2	C1-C2-O3-C4 -1°; C2-O3-C4-C5 -69°; O3-C4-C5-O6 150°; O3-C4-C7-C8 -133°; C7-C8-C9-C10 118°	0.027
3	C1-C2-O3-C4 -7°; C2-O3-C4-C5 -159°; O3-C4-C5-O6 159°; O3-C4-C7-C8 7°; C7-C8-C9-C10 117°	0.033
4	C1-C2-O3-C4 -8°; C2-O3-C4-C5 -158°; O3-C4-C5-O6 162°; O3-C4-C7-C8 3°; C7-C8-C9-C10 -122°	0.036
5	C1-C2-O3-C4 -2°; C2-O3-C4-C5 -164°; O3-C4-C5-O6 161°; O3-C4-C7-C8 -143°; C7-C8-C9-C10 118°	0.059